## Calculated reaction thermochemistry (isolated molecules, 298.15 K, machine-learned potential, ±3 kJ/mol)

reaction	type	reaction enthalpy (kJ/mol)	ΔG (kJ/mol)
CCS(=O)(=O)NCO + methane, C ⇌ ethane, CC + CS(=O)(=O)NCO	exchange of groups with methane	16.2	12.6
CCS(=O)(=O)NCO + chlorine, ClCl ⇌ O=S(=O)(CCCl)NCO + hydrogen chloride, Cl	chlorination of a saturated carbon	-103.6	-101.9
CCS(=O)(=O)NCO + chlorine, ClCl ⇌ CC(Cl)S(=O)(=O)NCO + hydrogen chloride, Cl	chlorination of a saturated carbon	-108.2	-105.1
CCS(=O)(=O)NCO ⇌ CCS(=O)(=O)NC=O + hydrogen, [H][H]	loss of hydrogen from the alcohol	47.2	9.3
CCS(=O)(=O)NCS + chlorine, ClCl ⇌ CCS(=O)(=O)NC(S)Cl + hydrogen chloride, Cl	chlorination of a saturated carbon	-109.0	-107.2
CCS(=O)(=O)NCS + methane, C ⇌ ethane, CC + CS(=O)(=O)NCS	exchange of groups with methane	15.7	11.8
CCS(=O)(=O)NCS + chlorine, ClCl ⇌ CC(Cl)S(=O)(=O)NCS + hydrogen chloride, Cl	chlorination of a saturated carbon	-105.3	-103.8
CCS(=O)(=O)NCSC + chlorine, ClCl ⇌ CSCNS(=O)(=O)C(C)Cl + hydrogen chloride, Cl	chlorination of a saturated carbon	-107.4	-104.6
CCS(=O)(=O)NCSC + chlorine, ClCl ⇌ CSCNS(=O)(=O)CCCl + hydrogen chloride, Cl	chlorination of a saturated carbon	-111.2	-107.9
CCS(=O)(=O)NCSC + hydrogen peroxide, OO ⇌ CCS(=O)(=O)NCS(C)=O + water, O	oxidation of the sulfur atom with hydrogen peroxide	-220.9	-213.0
CCS(=O)(=O)NCSC + methane, C ⇌ ethane, CC + CSCNS(C)(=O)=O	exchange of groups with methane	15.9	12.3
CN(C)CNS(C)(=O)=O + chlorine, ClCl ⇌ CN(C)C(Cl)NS(C)(=O)=O + hydrogen chloride, Cl	chlorination of a saturated carbon	-144.3	-140.6
CN(C)CNS(C)(=O)=O + chlorine, ClCl ⇌ CN(C)CNS(=O)(=O)CCl + hydrogen chloride, Cl	chlorination of a saturated carbon	-103.9	-99.6
CNS(=O)(=O)CBr + chlorine, ClCl ⇌ CNS(=O)(=O)C(Cl)Br + hydrogen chloride, Cl	chlorination of a saturated carbon	-93.1	-89.9
CNS(=O)(=O)CBr + hydrogen chloride, Cl ⇌ CNS(=O)(=O)CCl + hydrogen bromide, Br	exchange of bromine for chlorine	10.2	9.8
CNS(=O)(=O)CBr + ammonia, N ⇌ CNS(=O)(=O)CN + hydrogen bromide, Br	exchange of bromine for amino	-1.0	-0.5
CNS(=O)(=O)CBr + chlorine, ClCl ⇌ O=S(=O)(CBr)NCCl + hydrogen chloride, Cl	chlorination of a saturated carbon	-125.8	-121.6
CNS(=O)(=O)CC(C)=O + hydrogen, [H][H] ⇌ CNS(=O)(=O)CC(C)O	hydrogenation of the C=O bond	-65.2	-26.5
CNS(=O)(=O)CC(C)=O + methanol, CO ⇌ CNS(=O)(=O)CC(C)(O)OC	addition of methanol to the carbonyl group	-53.1	6.0
CNS(=O)(=O)CC(C)=O + chlorine, ClCl ⇌ CNS(=O)(=O)CC(=O)CCl + hydrogen chloride, Cl	chlorination of a saturated carbon	-101.6	-99.0
CNS(=O)(=O)CC(C)=O + water, O ⇌ CNS(=O)(=O)CC(C)(O)O	hydration of the carbonyl group	-38.2	14.6
CNS(=O)(=O)CC(C)=O + hydroxylamine, NO ⇌ CNS(=O)(=O)CC(C)=NO + water, O	oxime formation	-48.2	-38.8
CNS(=O)(=O)CC(C)=O + hydrogen cyanide, C#N ⇌ CNS(=O)(=O)CC(C)(O)C#N	addition of hydrogen cyanide to the carbonyl group	-43.8	5.8
CNS(=O)(=O)CC(C)=O + methane, C ⇌ acetone, CC(C)=O + CNS(C)(=O)=O	exchange of groups with methane	10.2	-1.8
CNS(=O)(=O)CC(C)=O + methylamine, CN ⇌ CN=C(C)CS(=O)(=O)NC + water, O	imine formation with methylamine	-7.3	-3.8
CNS(=O)(=O)CC(C)C + chlorine, ClCl ⇌ CNS(=O)(=O)CC(C)(C)Cl + hydrogen chloride, Cl	chlorination of a saturated carbon	-129.9	-125.2
CNS(=O)(=O)CC(C)C + chlorine, ClCl ⇌ CC(C)CS(=O)(=O)NCCl + hydrogen chloride, Cl	chlorination of a saturated carbon	-129.8	-124.8
CNS(=O)(=O)CC(C)C + methane, C ⇌ isobutane, CC(C)C + CNS(C)(=O)=O	exchange of groups with methane	11.9	5.2
CNS(=O)(=O)CC(C)C + methane, C ⇌ propane, CCC + CCS(=O)(=O)NC	exchange of groups with methane	15.1	6.6
CNS(=O)(=O)CC(N)=O + methane, C ⇌ acetamide, CC(N)=O + CNS(C)(=O)=O	exchange of groups with methane	12.5	-3.6
CNS(=O)(=O)CC(N)=O + water, O ⇌ CNS(=O)(=O)CC(=O)O + ammonia, N	hydrolysis of the C(=O)-N bond	14.1	14.1
CNS(=O)(=O)CC(N)=O + chlorine, ClCl ⇌ CNS(=O)(=O)C(Cl)C(N)=O + hydrogen chloride, Cl	chlorination of a saturated carbon	-95.0	-92.5
CNS(=O)(=O)CC(N)=O + methane, C ⇌ CCS(=O)(=O)NC + formamide, NC=O	exchange of groups with methane	32.5	20.5
CNS(=O)(=O)CC(N)=O + chlorine, ClCl ⇌ NC(=O)CS(=O)(=O)NCCl + hydrogen chloride, Cl	chlorination of a saturated carbon	-125.7	-121.3